## Calculated conformers of C=C(C)C1=C[C@H]1c1ccc(C(F)(F)F)cc1 (gas phase, atoms numbered as in the SMILES, hydrogens last, ±0.1 kcal/mol)

conformer	shape	energy above the lowest (kcal/mol)
1	C1-C2-C4-C5 -177°; C5-C6-C7-C8 32°; C9-C10-C11-F12 -104°	0.00
2	C1-C2-C4-C5 -173°; C5-C6-C7-C8 25°; C9-C10-C11-F12 133°	0.03
3	C1-C2-C4-C5 5°; C5-C6-C7-C8 -147°; C9-C10-C11-F12 158°	2.00